## Computed deprotonation enthalpies of NC(=O)CC#CCCc1ccccc1 (isolated molecules, 298.15 K, ±0.6 kcal/mol)

| ion formed | atom | deprotonation enthalpy (kcal/mol) |
| --- | --- | --- |
| NC(=O)[CH-]C#CCCc1ccccc1 | C | 356.8 |
| [NH-]C(=O)CC#CCCc1ccccc1 | N | 361.4 |